Calculated reaction thermochemistry (gas phase, 298.15 K, ±0.9 kcal/mol)

reaction	heat of reaction (kcal/mol)	ΔG (kcal/mol)
CC(=O)Oc1cc(C)cc(S)c1 + ClCl -> CC(=O)Oc1cc(S)cc(C)c1Cl + Cl	-28.9	-27.7
CC(=O)Oc1cc(C)cc(S)c1 + O -> CC(=O)O + Cc1cc(O)cc(S)c1	-2.4	-3.6
CC(=O)Oc1cc(Cl)cc(C(F)(F)F)c1 + O[N+](=O)[O-] -> CC(=O)Oc1cc(Cl)cc(C(F)(F)F)c1[N+](=O)[O-] + O	-19.5	-17.6
CC(=O)Oc1cc(Cl)cc(C(F)(F)F)c1 + O[N+](=O)[O-] -> CC(=O)Oc1cc(Cl)c([N+](=O)[O-])c(C(F)(F)F)c1 + O	-17.8	-16.3